Enthalpies of homolysis, computed (gas phase, 298.15 K, machine-learned potential, ±0.02 eV)

C=C(C)CNC(C)=O

bond,radicals formed,enthalpy of homolysis (eV)
C-C,C=[C]CNC(C)=O + [CH3],4.393
C-C,C=[C]C + [CH2]NC(C)=O,4.004
C-N,[CH2]C(=C)C + CC([NH])=O,3.584
C-N,C=C(C)C[NH] + C[C]=O,4.198
C-C,C=C(C)CN[C]=O + [CH3],3.823
C-H,[CH]=C(C)CNC(C)=O + [H],4.859
C-H,[CH2]C(=C)CNC(C)=O + [H],3.867
C-H,C=C(C)[CH]NC(C)=O + [H],3.542
N-H,C=C(C)C[N]C(C)=O + [H],4.684
C-H,[CH2]C(=O)NCC(=C)C + [H],4.271

C=CCC(=O)NCC

bond,radicals formed,enthalpy of homolysis (eV)
C-C,[CH]=C + [CH2]C(=O)NCC,4.188
C-C,[CH2]C=C + CCN[C]=O,3.145
C-N,C=CC[C]=O + CC[NH],4.180
C-N,C=CCC([NH])=O + [CH2]C,4.176
C-C,[CH2]NC(=O)CC=C + [CH3],3.582
C-H,[CH]=CCC(=O)NCC + [H],4.814
C-H,C=[C]CC(=O)NCC + [H],4.683
C-H,C=C[CH]C(=O)NCC + [H],3.538
N-H,C=CCC(=O)[N]CC + [H],4.691
C-H,C=CCC(=O)N[CH]C + [H],4.035
C-H,[CH2]CNC(=O)CC=C + [H],4.432

C=CCC(=O)NCC(=O)O

bond,radicals formed,enthalpy of homolysis (eV)
C-C,[CH]=C + [CH2]C(=O)NCC(=O)O,4.188
C-C,[CH2]C=C + O=[C]NCC(=O)O,3.194
C-N,C=CC[C]=O + [NH]CC(=O)O,4.205
C-N,C=CCC([NH])=O + [CH2]C(=O)O,4.025
C-C,[CH2]NC(=O)CC=C + O=[C]O,3.700
C-O,C=CCC(=O)NC[C]=O + [OH],4.801
C-H,[CH]=CCC(=O)NCC(=O)O + [H],4.818
C-H,C=[C]CC(=O)NCC(=O)O + [H],4.706
C-H,C=C[CH]C(=O)NCC(=O)O + [H],3.569
N-H,C=CCC(=O)[N]CC(=O)O + [H],4.808
C-H,C=CCC(=O)N[CH]C(=O)O + [H],3.641
O-H,C=CCC(=O)NCC([O])=O + [H],4.794

C=CCC(=O)NCC(=O)OC

bond,radicals formed,enthalpy of homolysis (eV)
C-C,[CH]=C + [CH2]C(=O)NCC(=O)OC,4.239
C-C,[CH2]C=C + COC(=O)CN[C]=O,3.188
C-N,C=CC[C]=O + COC(=O)C[NH],4.211
C-N,C=CCC([NH])=O + [CH2]C(=O)OC,4.042
C-C,[CH2]NC(=O)CC=C + CO[C]=O,3.753
C-O,C=CCC(=O)NC[C]=O + C[O],4.424
C-O,C=CCC(=O)NCC([O])=O + [CH3],3.857
C-H,[CH]=CCC(=O)NCC(=O)OC + [H],4.819
C-H,C=[C]CC(=O)NCC(=O)OC + [H],4.667
C-H,C=C[CH]C(=O)NCC(=O)OC + [H],3.538
N-H,C=CCC(=O)[N]CC(=O)OC + [H],4.750
C-H,C=CCC(=O)N[CH]C(=O)OC + [H],3.662
C-H,[CH2]OC(=O)CNC(=O)CC=C + [H],4.337